**Calculated conformers (isolated molecules, atoms numbered as in the SMILES, hydrogens last, machine-learned potential, ±0.1 kcal/mol)**

**CC(=O)CC(C)(C)c1ccccn1**

| conformer | shape | relative energy (kcal/mol) |
| --- | --- | --- |
| 1 | C1-C2-C4-C5 102°; C2-C4-C5-C6 65°; C4-C5-C8-C9 116° | 0.00 |
| 2 | C1-C2-C4-C5 105°; C2-C4-C5-C6 -53°; C4-C5-C8-C9 -120° | 1.15 |
| 3 | C1-C2-C4-C5 65°; C2-C4-C5-C6 169°; C4-C5-C8-C9 -58° | 1.80 |
| 4 | C1-C2-C4-C5 179°; C2-C4-C5-C6 -61°; C4-C5-C8-C9 -180° | 1.85 |
| 5 | C1-C2-C4-C5 169°; C2-C4-C5-C6 -60°; C4-C5-C8-C9 13° | 2.21 |

**CC(=O)CC(C)(C)c1ccnc(CN)c1**

| conformer | shape | relative energy (kcal/mol) |
| --- | --- | --- |
| 1 | C1-C2-C4-C5 102°; C2-C4-C5-C6 -178°; C4-C5-C8-C9 109°; N11-C12-C13-N14 51°; C12-C13-N14-H31 -53° | 0.00 |
| 2 | C1-C2-C4-C5 169°; C2-C4-C5-C6 -175°; C4-C5-C8-C9 -56°; N11-C12-C13-N14 54°; C12-C13-N14-H31 -53° | 0.22 |
| 3 | C1-C2-C4-C5 -166°; C2-C4-C5-C6 -68°; C4-C5-C8-C9 56°; N11-C12-C13-N14 -57°; C12-C13-N14-H31 -62° | 0.24 |
| 4 | C1-C2-C4-C5 -176°; C2-C4-C5-C6 -67°; C4-C5-C8-C9 -128°; N11-C12-C13-N14 54°; C12-C13-N14-H31 -54° | 0.34 |
| 5 | C1-C2-C4-C5 -99°; C2-C4-C5-C6 -62°; C4-C5-C8-C9 70°; N11-C12-C13-N14 -110°; C12-C13-N14-H31 66° | 1.17 |